Computed bonds broken and formed (isolated molecules, 298.15 K, bond dissociation enthalpies in kJ/mol, ±2 kJ/mol):

O=C(OCCl)c1cccc(Br)c1 + ClCl (chlorine) → Cl (hydrogen chloride) + O=C(OCCl)c1cc(Br)ccc1Cl; broken H-C in O=C(OCCl)c1cccc(Br)c1 486, Cl-Cl in ClCl (chlorine) 242; formed H-Cl in Cl (hydrogen chloride) 431, C-Cl in O=C(OCCl)c1cc(Br)ccc1Cl 388; ΔH 728 - 819 = -91 kJ/mol

O=C(O)c1ccc(Cc2ccccc2)cc1 + C (methane) → CC(=O)c1ccc(Cc2ccccc2)cc1 + O (water); broken C-O in O=C(O)c1ccc(Cc2ccccc2)cc1 458, C-H in C (methane) 438; formed C-C in CC(=O)c1ccc(Cc2ccccc2)cc1 355, O-H in O (water) 496; ΔH 896 - 851 = 45 kJ/mol

CCC=Cc1cccc(CC)c1 + ClCl (chlorine) → Cl (hydrogen chloride) + CCC=Cc1ccc(Cl)c(CC)c1; broken H-C in CCC=Cc1cccc(CC)c1 472, Cl-Cl in ClCl (chlorine) 242; formed H-Cl in Cl (hydrogen chloride) 431, C-Cl in CCC=Cc1ccc(Cl)c(CC)c1 409; ΔH 714 - 840 = -126 kJ/mol

O=C(O)COC(=O)CBr + [H][H] (hydrogen) → COC(=O)CBr + O=CO (formic acid); broken C-C in O=C(O)COC(=O)CBr 376, H-H in [H][H] (hydrogen) 435; formed C-H in COC(=O)CBr 417, C-H in O=CO (formic acid) 412; ΔH 811 - 829 = -18 kJ/mol

CC(=O)CCC(CN)C(N)=O + Br (hydrogen bromide) → CC(=O)CCC(Br)CN + NC=O (formamide); broken C-C in CC(=O)CCC(CN)C(N)=O 376, Br-H in Br (hydrogen bromide) 365; formed C-Br in CC(=O)CCC(Br)CN 306, C-H in NC=O (formamide) 393; ΔH 741 - 699 = 42 kJ/mol

N#CC(CC(F)(F)F)c1ccc(Cl)cc1 + ClCl (chlorine) → FC(F)(F)CCl + N#CC(Cl)c1ccc(Cl)cc1; broken C-C in N#CC(CC(F)(F)F)c1ccc(Cl)cc1 297, Cl-Cl in ClCl (chlorine) 242; formed C-Cl in FC(F)(F)CCl 346, C-Cl in N#CC(Cl)c1ccc(Cl)cc1 250; ΔH 539 - 596 = -57 kJ/mol